# Computed bond strengths (gas phase, 298.15 K, some bonds left out, from a machine-learned potential, ±2 kJ/mol)

## c1sc2c(c1Cn1cnnn1)SCCCN2

bond: radicals formed; bond dissociation enthalpy (kJ/mol)
C-C: [c]1csc2c1SCCCN2 + [CH2]n1cnnn1; 435
C-N: [CH2]c1csc2c1SCCCN2 + C1=NN=N[N]1; 368
C-H: [c]1sc2c(c1Cn1cnnn1)SCCCN2 + [H]; 490
C-H: [CH](c1csc2c1SCCCN2)n1cnnn1 + [H]; 362
C-H: [c]1nnnn1Cc1csc2c1SCCCN2 + [H]; 494
C-H: [CH]1CCNc2scc(Cn3cnnn3)c2S1 + [H]; 402
C-H: [CH]1CNc2scc(Cn3cnnn3)c2SC1 + [H]; 412
C-H: [CH]1CCSc2c(Cn3cnnn3)csc2N1 + [H]; 395
N-H: c1sc2c(c1Cn1cnnn1)SCCC[N]2 + [H]; 343

## [N-]=[N+]=Cc1ccc(Br)o1

C-C: [CH]=[N+]=[N-] + Brc1cc[c]o1; 464
C-Br: [N-]=[N+]=Cc1cc[c]o1 + [Br]; 362
C-H: [N-]=[N+]=[C]c1ccc(Br)o1 + [H]; 368
C-H: [N-]=[N+]=Cc1[c]cc(Br)o1 + [H]; 504
C-H: [N-]=[N+]=Cc1c[c]c(Br)o1 + [H]; 506

## OCCc1cccs1

C-O: [OH] + [CH2]Cc1cccs1; 401
C-C: [CH2]O + [CH2]c1cccs1; 306
C-C: [CH2]CO + [c]1cccs1; 458
O-H: [O]CCc1cccs1 + [H]; 445
C-H: O[CH]Cc1cccs1 + [H]; 399
C-H: OC[CH]c1cccs1 + [H]; 363
C-H: OCCc1[c]ccs1 + [H]; 483
C-H: OCCc1c[c]cs1 + [H]; 483
C-H: OCCc1cc[c]s1 + [H]; 492

## COC(=O)c1ccnnc1Nc1cnsc1

C-O: C[O] + O=[C]c1ccnnc1Nc1cnsc1; 427
C-C: CO[C]=O + [c]1ccnnc1Nc1cnsc1; 450
C-N: COC(=O)c1[c]nncc1 + [NH]c1cnsc1; 399
C-N: COC(=O)c1ccnnc1[NH] + [c]1cnsc1; 435
C-H: [CH2]OC(=O)c1ccnnc1Nc1cnsc1 + [H]; 418
C-H: COC(=O)c1[c]cnnc1Nc1cnsc1 + [H]; 470
C-H: COC(=O)c1c[c]nnc1Nc1cnsc1 + [H]; 463
N-H: COC(=O)c1ccnnc1[N]c1cnsc1 + [H]; 393
C-H: COC(=O)c1ccnnc1Nc1[c]nsc1 + [H]; 463
C-H: COC(=O)c1ccnnc1Nc1[c]snc1 + [H]; 487

## CC=[N+]=[N-]

C-C: [CH3] + [CH]=[N+]=[N-]; 360
C-H: [CH2]C=[N+]=[N-] + [H]; 348

## O=[N+]([O-])OCc1ccncc1

C-O: [O][N+](=O)[O-] + [CH2]c1ccncc1; 292
C-C: [CH2]O[N+](=O)[O-] + [c]1ccncc1; 423
C-H: O=[N+]([O-])OCc1[c]cncc1 + [H]; 477
C-H: O=[N+]([O-])OCc1c[c]ncc1 + [H]; 450
N-O: O=[N+][O-] + [O]Cc1ccncc1; 170